# Calculated isomers of C14H18N4OS (gas phase, 298.15 K, ±1.3 kJ/mol)

isomer	ΔH relative to the lowest isomer listed (kJ/mol)
CN[C@@H]1CO[C@H]([C@@H](N)c2cccc3ncncc23)SC1	0.0
CN[C@@H]1CO[C@@H]([C@H](N)c2cccc3ncncc23)SC1	4.8
CN[C@@H]1CO[C@@H]([C@@H](N)c2cccc3ncncc23)SC1	8.2